Computed conformers (isolated molecules, atoms numbered as in the SMILES, hydrogens last, machine-learned potential, ±0.1 kcal/mol)

CSc1cc(P(C)C)c(O)nn1

conformer	shape	ΔE (kcal/mol)
1	C1-S2-C3-C4 -180°; C4-C5-P6-C7 -15°; C5-C9-O10-H23 179°	0.00
2	C1-S2-C3-C4 179°; C4-C5-P6-C7 -129°; C5-C9-O10-H23 -180°	0.88
3	C1-S2-C3-C4 180°; C4-C5-P6-C7 -50°; C5-C9-O10-H23 -180°	3.41

CSc1cc(S(=O)(=O)[C@H]2C[C@@H](O)S2)[nH]n1

conformer	shape	ΔE (kcal/mol)
1	C1-S2-C3-C4 179°; C4-C5-S6-O7 -38°; C5-S6-C9-C10 -166°; C10-C11-O12-H24 48°; hydrogen bond O12-H···O7 2.00 Å	0.00
2	C1-S2-C3-C4 -177°; C4-C5-S6-O7 166°; C5-S6-C9-C10 77°; C10-C11-O12-H24 50°; hydrogen bond O12-H···O8 2.02 Å	0.93
3	C1-S2-C3-C4 -180°; C4-C5-S6-O7 -40°; C5-S6-C9-C10 71°; C10-C11-O12-H24 52°; hydrogen bond O12-H···O8 2.01 Å	1.01
4	C1-S2-C3-C4 178°; C4-C5-S6-O7 -19°; C5-S6-C9-C10 -49°; C10-C11-O12-H24 -178°	4.07

CSc1cc(S(=O)(=O)c2ccc(C(=O)O)c3c2CCCC3)ccn1

conformer	shape	ΔE (kcal/mol)
1	C1-S2-C3-C4 179°; C4-C5-S6-O7 -59°; C5-S6-C9-C10 -118°; C11-C12-C13-O14 -154°; C12-C13-O15-H31 -177°	0.00
2	C1-S2-C3-C4 -179°; C4-C5-S6-O7 -170°; C5-S6-C9-C10 111°; C11-C12-C13-O14 -154°; C12-C13-O15-H31 -178°	0.04
3	C1-S2-C3-C4 -180°; C4-C5-S6-O7 -9°; C5-S6-C9-C10 -111°; C11-C12-C13-O14 -34°; C12-C13-O15-H31 -178°	1.00
4	C1-S2-C3-C4 -180°; C4-C5-S6-O7 -63°; C5-S6-C9-C10 -118°; C11-C12-C13-O14 34°; C12-C13-O15-H31 177°	1.14
5	C1-S2-C3-C4 179°; C4-C5-S6-O7 -66°; C5-S6-C9-C10 -112°; C11-C12-C13-O14 -33°; C12-C13-O15-H31 -178°	1.22

CSc1cc(S(N)(=O)=O)c2c(F)occ2n1

conformer	shape	ΔE (kcal/mol)
1	C1-S2-C3-C4 -179°; C4-C5-S6-N7 -123°; C5-S6-N7-H21 114°	0.00
2	C1-S2-C3-C4 180°; C4-C5-S6-N7 0°; C5-S6-N7-H21 -116°	1.83

CSc1cc(S)c2c(c1NC(C)=O)[C@]1(P(C)C)CCCC[C@H]1C2

conformer	shape	ΔE (kcal/mol)
1	C1-S2-C3-C4 73°; C4-C5-S6-H28 -162°; C8-C9-N10-C11 -116°; C9-N10-C11-C12 -165°; C8-C14-P15-C16 8°; C8 on C14 equatorial; P15 on C14 axial; C23 on C22 equatorial	0.00
2	C1-S2-C3-C4 -100°; C4-C5-S6-H28 -162°; C8-C9-N10-C11 80°; C9-N10-C11-C12 171°; C8-C14-P15-C16 15°; C8 on C14 equatorial; P15 on C14 axial; C23 on C22 equatorial	0.37
3	C1-S2-C3-C4 -99°; C4-C5-S6-H28 -162°; C8-C9-N10-C11 82°; C9-N10-C11-C12 167°; C8-C14-P15-C16 14°; C8 on C14 equatorial; P15 on C14 axial; C23 on C22 equatorial	0.46
4	C1-S2-C3-C4 -118°; C4-C5-S6-H28 -1°; C8-C9-N10-C11 -127°; C9-N10-C11-C12 18°; C8-C14-P15-C16 12°; C8 on C14 equatorial; P15 on C14 axial; C23 on C22 equatorial	1.69

CSc1cc([N+](=O)[O-])c([C@H](F)NCBr)cc1F

conformer	shape	ΔE (kcal/mol)
1	C1-S2-C3-C4 -127°; C4-C5-N6-O7 36°; C5-C9-C10-F11 -180°; C9-C10-N12-C13 -157°; C10-N12-C13-Br14 -72°	0.00
2	C1-S2-C3-C4 1°; C4-C5-N6-O7 -145°; C5-C9-C10-F11 -176°; C9-C10-N12-C13 -174°; C10-N12-C13-Br14 161°	1.65
3	C1-S2-C3-C4 125°; C4-C5-N6-O7 -138°; C5-C9-C10-F11 -178°; C9-C10-N12-C13 -179°; C10-N12-C13-Br14 79°	2.91
4	C1-S2-C3-C4 -124°; C4-C5-N6-O7 36°; C5-C9-C10-F11 -177°; C9-C10-N12-C13 -173°; C10-N12-C13-Br14 162°	3.06